# Reaction enthalpies from bond strengths (computed, isolated molecules, 298.15 K, bond dissociation enthalpies in kcal/mol, ±0.5 kcal/mol)

C=CC1CCCC1O + chloromethane, CCl → C=C(C)C1CCCC1O + hydrogen chloride, Cl; broken C-H in C=CC1CCCC1O 107.2, C-Cl in chloromethane, CCl 83.6; formed C-C in C=C(C)C1CCCC1O 98.5, H-Cl in hydrogen chloride, Cl 103.0; ΔH 190.8 - 201.5 = -10.7 kcal/mol

C=CC1CCCC1S(C)(=O)=O + hydrogen peroxide, OO → C=C(O)C1CCCC1S(C)(=O)=O + water, O; broken C-H in C=CC1CCCC1S(C)(=O)=O 108.3, O-O in hydrogen peroxide, OO 50.1; formed C-O in C=C(O)C1CCCC1S(C)(=O)=O 112.0, H-O in water, O 118.6; ΔH 158.4 - 230.6 = -72.2 kcal/mol